Bonds broken and formed, computed (gas phase, 298.15 K, bond dissociation enthalpies in kJ/mol, machine-learned potential, ±2 kJ/mol)

CC(O)c1ccncc1 + hydrogen chloride (Cl) → CC(O)c1ccncc1Cl + hydrogen ([H][H]); broken C-H in CC(O)c1ccncc1 477, Cl-H in hydrogen chloride (Cl) 431; formed C-Cl in CC(O)c1ccncc1Cl 409, H-H in hydrogen ([H][H]) 435; ΔH 908 - 844 = 64 kJ/mol